A relaxed molecule: calculated positions (Å); atoms in the order of the SMILES, hydrogens last

27
C8H15NO2S
C -3.261 -3.403 -0.369
C -1.943 -3.378 0.361
O -1.786 -3.895 1.451
N -0.929 -2.730 -0.287
C 0.310 -2.477 0.376
S 0.326 -0.932 1.344
C 0.191 0.195 -0.008
O 0.111 -0.173 -1.162
C 0.164 1.649 0.394
C 1.192 2.475 -0.380
C 1.012 3.953 -0.065
C 2.610 2.018 -0.060
H -3.161 -3.165 -1.426
H -3.925 -2.678 0.096
H -3.706 -4.388 -0.254
H -1.131 -2.167 -1.095
H 0.498 -3.273 1.091
H 1.113 -2.410 -0.351
H -0.844 2.014 0.181
H 0.331 1.743 1.470
H 1.003 2.312 -1.443
H 0.007 4.294 -0.316
H 1.724 4.558 -0.626
H 1.178 4.142 0.997
H 3.338 2.607 -0.615
H 2.818 2.139 1.006
H 2.762 0.970 -0.315

Bonds of each atom but hydrogen, with their lengths:
C1: C2 1.507, H13 1.088, H14 1.088, H15 1.087
C2: C1 1.507, O3 1.217, N4 1.367
O3: C2 1.217
N4: C2 1.367, C5 1.428, H16 1.005
C5: N4 1.428, S6 1.823, H17 1.086, H18 1.085
S6: C5 1.823, C7 1.765
C7: S6 1.765, O8 1.214, C9 1.509
O8: C7 1.214
C9: C7 1.509, C10 1.529, H19 1.093, H20 1.093
C10: C9 1.529, C11 1.522, C12 1.524, H21 1.092
C11: C10 1.522, H22 1.091, H23 1.090, H24 1.091
C12: C10 1.524, H25 1.089, H26 1.093, H27 1.089

Double bonds: C2=O3, C7=O8

SMILES: CC(=O)NCSC(=O)CC(C)C